# Calculated reaction enthalpies from bond strengths (gas phase, 298.15 K, bond dissociation enthalpies in kJ/mol, ±2 kJ/mol)

CC=C=Cc1ccncc1 + OO → Oc1ccncc1 + CC=C=CO: ΔH -213 kJ/mol
  broken: C-C in CC=C=Cc1ccncc1 398, O-O in OO 210
  formed: C-O in Oc1ccncc1 470, C-O in CC=C=CO 351

CN(C)C=C=CC(F)F + C → CC=C=CC(F)F + CNC: ΔH 12 kJ/mol
  broken: C-N in CN(C)C=C=CC(F)F 308, C-H in C 438
  formed: C-C in CC=C=CC(F)F 341, N-H in CNC 393

CN(C)C=C=CC1CC1 + N → CN(C)N + C=C=CC1CC1: ΔH 111 kJ/mol
  broken: N-C in CN(C)C=C=CC1CC1 291, N-H in N 449
  formed: N-N in CN(C)N 261, C-H in C=C=CC1CC1 368